Reaction thermochemistry, computed (isolated molecules, 298.15 K, ±0.03 eV):

reaction: reaction enthalpy (eV)
- CC1CNCC1(F)CN + chlorine, ClCl -> CC1C(Cl)NCC1(F)CN + hydrogen chloride, Cl: -1.491
- CC1CNCC1(F)CN + methane, C -> CC1CNCC1(C)F + methylamine, CN: 0.192
- OC=CC=Cc1ccncc1 + ethylene, C=C -> OC1C=CC(c2ccncc2)CC1: -1.476
- OC=CC=Cc1ccncc1 + chlorine, ClCl -> OC=CC=Cc1ccncc1Cl + hydrogen chloride, Cl: -1.235
- CC(=O)OC1CC(C(F)(F)F)CCC1=O + methane, C -> ethane, CC + O=COC1CC(C(F)(F)F)CCC1=O: 0.529
- CC(=O)OC1CC(C(F)(F)F)CCC1=O + hydroxylamine, NO -> CC(=O)OC1CC(C(F)(F)F)CCC1=NO + water, O: -0.511
- Cc1cnc(C(=O)O)cn1 + chlorine, ClCl -> O=C(O)c1cnc(CCl)cn1 + hydrogen chloride, Cl: -1.065
- C=CCC1CNC1=O + water, O -> O=C1NCC1CCCO: -0.476
- C=CCC1CNC1=O + methane, C -> ethylene, C=C + CCC1CNC1=O: 0.229
- NCS(=O)(=O)NCC=O + methylamine, CN -> CN=CCNS(=O)(=O)CN + water, O: -0.279
- NCS(=O)(=O)NCC=O + water, O -> NCS(=O)(=O)NCC(O)O: -0.462
- CC(C)c1cccc(C=CCC(N)=O)c1 + 1,3-butadiene, C=CC=C -> CC(C)c1cccc(C2CC=CCC2CC(N)=O)c1: -1.636
- CC(C)c1cccc(C=CCC(N)=O)c1 + water, O -> CC(C)c1cccc(C=CCC(=O)O)c1 + ammonia, N: 0.066